## Computed acidities of CN(C)c1ccc2c(C(F)(F)F)c[nH]c2c1 (isolated molecules, 298.15 K, from a machine-learned potential, ±3 kJ/mol)

ion formed	atom	deprotonation enthalpy (kJ/mol)
CN(C)c1ccc2c(C(F)(F)F)c[n-]c2c1	N	1415